Proton affinities (computed, gas phase, 298.15 K, machine-learned potential, ±0.03 eV)

CC(=O)c1ccc2ccc(C(N)=O)cc2n1

{"ion_formed": "CC(=O)c1ccc2ccc(C(N)=O)cc2[nH+]1", "atom": "N", "proton_affinity_ev": 9.729}
{"ion_formed": "CC(=O)c1ccc2ccc(C(N)=[OH+])cc2n1", "atom": "O", "proton_affinity_ev": 9.152}
{"ion_formed": "CC(=[OH+])c1ccc2ccc(C(N)=O)cc2n1", "atom": "O", "proton_affinity_ev": 9.078}

O=Cc1nc2cc(NS(=O)(=O)C3CCSC3NO)ccc2[nH]1

{"ion_formed": "O=Cc1[nH]c2ccc(NS(=O)(=O)C3CCSC3NO)cc2[nH+]1", "atom": "N", "proton_affinity_ev": 9.587}
{"ion_formed": "O=Cc1nc2cc(NS(=O)(=O)C3CCSC3[NH2+]O)ccc2[nH]1", "atom": "N", "proton_affinity_ev": 9.478}
{"ion_formed": "O=Cc1nc2cc(NS(=O)(=O)C3CC[SH+]C3NO)ccc2[nH]1", "atom": "S", "proton_affinity_ev": 8.869}
{"ion_formed": "O=Cc1nc2cc(NS(=O)(=[OH+])C3CCSC3NO)ccc2[nH]1", "atom": "O", "proton_affinity_ev": 8.781}
{"ion_formed": "O=S(=O)(Nc1ccc2[nH]c(C=[OH+])nc2c1)C1CCSC1NO", "atom": "O", "proton_affinity_ev": 8.678}

C=CCNC=CC(C)=O

{"ion_formed": "C=CCNC=CC(C)=[OH+]", "atom": "O", "proton_affinity_ev": 9.741}
{"ion_formed": "C=CC[NH2+]C=CC(C)=O", "atom": "N", "proton_affinity_ev": 9.245}